**Geometry and vibrations of Cc1cccc(/C=C\c2ccncc2)c1, C14H13N, calculated (gas phase, Å, at the energy minimum)**

28
C14H13N
C -1.827 2.349 -1.200
C -0.391 2.085 -0.843
C 0.644 2.760 -1.490
C 1.967 2.545 -1.122
C 2.273 1.645 -0.110
C 1.256 0.933 0.529
C 1.600 -0.026 1.592
C 1.053 -1.230 1.824
C 0.045 -1.935 1.016
C 0.053 -1.935 -0.380
C -0.918 -2.653 -1.063
N -1.883 -3.363 -0.468
C -1.877 -3.372 0.867
C -0.944 -2.694 1.641
C -0.070 1.179 0.163
H -2.239 3.143 -0.576
H -1.922 2.661 -2.238
H -2.437 1.460 -1.051
H 0.411 3.462 -2.280
H 2.760 3.081 -1.625
H 3.303 1.478 0.177
H 2.384 0.294 2.269
H 1.386 -1.765 2.706
H 0.807 -1.387 -0.928
H -0.920 -2.665 -2.145
H -2.657 -3.954 1.342
H -0.993 -2.749 2.720
H -0.865 0.651 0.674

Frequencies (harmonic, cm-1): 28, 31, 32, 61, 133, 158, 213, 236, 259, 352, 386, 424, 441, 473, 512, 526, 534, 592, 675, 695, 717, 738, 750, 762, 804, 822, 870, 888, 909, 929, 953, 982, 991, 994, 1004, 1007, 1017, 1024, 1066, 1091, 1107, 1115, 1164, 1188, 1210, 1232, 1242, 1270, 1276, 1318, 1345, 1360, 1417, 1436, 1447, 1461, 1497, 1503, 1523, 1532, 1594, 1628, 1643, 1655, 1685, 3039, 3107, 3128, 3145, 3165, 3171, 3172, 3173, 3177, 3180, 3192, 3199, 3206
Zero-point energy: 144.4 kcal/mol
Entropy at 298.15 K (vibrations below 60 cm^-1 counted as 60): 475.3 J/(mol K)
Rotational constants (GHz): 1.075, 0.400, 0.332